Distorted molecules: calculated positions (bohr) and forces (hartree/bohr, ±0.00018); atoms in the order of the SMILES, hydrogens last

CO[C@@H](Cl)COC(F)(F)F

Energy above the relaxed shape: 0.0369 hartree

16
positions, forces
C 3.996 0.622 3.180 -0.0155 -0.0088 0.0015
O 2.587 0.450 0.903 -0.0456 0.0243 -0.0094
C 0.092 1.496 1.090 0.0342 0.0038 0.0482
Cl 0.225 5.092 1.322 -0.0024 -0.0298 -0.0051
C -1.489 0.819 -1.087 0.0550 -0.0097 -0.0666
O -1.846 -1.905 -1.057 0.0113 0.0418 0.0429
C -2.894 -2.868 -3.047 -0.0074 0.0629 -0.0473
F -1.449 -2.680 -5.054 0.0235 0.0320 -0.0398
F -5.178 -1.807 -3.717 0.0137 -0.0036 0.0126
F -3.097 -5.153 -2.801 -0.0364 -0.1183 0.0347
H 5.697 -0.368 2.735 0.0125 -0.0031 0.0033
H 4.345 2.534 3.793 0.0021 0.0083 -0.0043
H 2.973 -0.343 4.689 0.0017 -0.0022 0.0013
H -0.758 0.915 2.923 0.0054 0.0065 -0.0107
H -0.189 1.437 -2.839 -0.0332 -0.0185 0.0318
H -3.260 1.705 -1.273 -0.0188 0.0144 0.0069

N#C/C=C/C=C\C=C/CCl

Energy above the relaxed shape: 0.0270 hartree

18
positions, forces
N 7.856 6.548 -0.247 0.0015 -0.0009 0.0044
C 6.986 4.582 0.173 -0.0151 -0.0108 -0.0066
C 5.827 2.099 0.402 0.0530 -0.0064 -0.0003
C 3.375 1.646 0.088 -0.0006 -0.0237 0.0097
C 2.356 -0.974 0.401 0.0813 0.0617 0.0046
C 0.004 -1.476 0.353 -0.1124 -0.0010 -0.0275
C -2.174 0.361 -0.289 0.0484 -0.0256 0.0197
C -4.576 -0.320 -0.470 -0.0216 0.0192 -0.0179
C -5.585 -2.906 -0.496 0.0377 -0.0378 0.0240
Cl -7.614 -3.275 2.188 -0.0002 -0.0041 0.0075
H 7.312 0.565 0.646 -0.0265 0.0180 0.0003
H 2.213 3.270 -0.237 -0.0102 0.0005 -0.0021
H 3.730 -2.360 0.954 0.0043 -0.0061 -0.0030
H -0.507 -3.427 0.512 -0.0064 -0.0065 0.0068
H -1.650 2.325 -0.410 -0.0027 0.0025 -0.0003
H -6.009 1.187 -0.801 0.0126 -0.0136 0.0037
H -4.045 -4.507 -0.476 -0.0314 0.0343 0.0032
H -6.824 -3.312 -1.988 -0.0118 0.0004 -0.0261